# Computed geometry (gas phase, Å, at the energy minimum)

## Cc1ccccc1/C(=N\O)C(F)F, C9H9F2NO

Rotational constants (GHz): 1.054, 0.666, 0.572

22
C9H9F2NO
O -1.4151 -2.0414 -0.9436
H -3.1486 0.1197 1.6393
C 2.7974 0.2470 -0.0607
H 0.0183 1.5021 -2.6393
N -2.1080 -1.2859 -0.0083
C 2.3639 -0.3791 1.1002
C 0.0839 -0.1910 0.3306
H 3.8514 0.4249 -0.2216
C 0.5088 0.4449 -0.8437
C -0.4748 0.8911 -1.8867
C -2.1000 0.3996 1.5800
C -1.3585 -0.4271 0.5718
H -1.2786 1.4786 -1.4436
F -1.5365 0.2664 2.8082
H 3.0730 -0.6980 1.8501
H 2.2171 1.1477 -1.9177
H -2.0921 -2.6424 -1.2649
C 1.8745 0.6551 -1.0172
H -0.9251 0.0305 -2.3811
F -2.0098 1.7139 1.2497
C 1.0052 -0.5903 1.2972
H 0.6535 -1.0664 2.2012

## CC[C@@H](N)Cc1ccc(OC)cc1, C11H17NO

Rotational constants (GHz): 2.371, 0.310, 0.301

30
C11H17NO
C 0.4726 2.4029 0.7553
C 0.7430 2.1389 -1.6239
H 1.1782 5.0628 1.0455
O 1.8048 3.9412 -0.5839
H -1.5100 -5.2204 0.8784
C 2.0902 4.6680 0.5940
C -1.4315 -0.7119 -0.3379
H 0.6599 2.9312 1.6772
H 2.7291 5.4908 0.2912
H -1.8293 -0.9346 -1.3299
H 1.0560 -2.9110 -0.4614
H -0.2583 0.4690 -2.5034
C -1.5350 -3.1522 0.2295
H -2.3692 -2.9152 0.8938
H -1.9517 -3.3455 -0.7615
H 2.6156 4.0486 1.3232
C 1.0122 2.8426 -0.4502
H 1.1653 2.4978 -2.5517
H -0.2614 -1.7048 1.1497
H -0.3371 -4.1970 1.7021
H -0.0503 -4.7264 0.0414
C -0.3276 1.2613 0.7711
H -2.2787 -0.5699 0.3363
C -0.0560 1.0075 -1.5866
H -0.7438 0.9298 1.7146
C -0.8159 -4.3927 0.7412
N 0.4495 -2.1791 -0.8067
C -0.6067 0.5448 -0.3877
H 1.0230 -1.3492 -0.8986
C -0.6367 -1.9276 0.1386

## C#Cc1cc[nH]c1, C6H5N

Rotational constants (GHz): 9.129, 1.917, 1.584

12
C6H5N
C 1.4281 -0.1408 1.1831
C -1.0861 -0.4221 -1.4231
N -1.5054 0.6786 -0.7220
H 3.1749 -0.3314 2.6180
H -2.3170 1.2244 -0.9377
H 0.6348 -1.7415 -1.1355
H -0.7992 1.7482 0.9883
H -1.6305 -0.7766 -2.2789
C 0.3377 -0.0334 0.2789
C 2.3589 -0.2426 1.9457
C -0.6520 0.9265 0.3120
C 0.0558 -0.8893 -0.8287

## CC(=O)N[C@@H]1CCCC[C@@]2([P@@](C)CNO)[C@@H]3CSC[C@H](C)[C@@]312, C16H29N2O2PS

Rotational constants (GHz): 0.316, 0.205, 0.192

51
C16H29N2O2PS
H 3.3996 -2.0658 2.1205
H 0.8735 -1.5208 -3.8096
H 4.9266 -2.0108 1.2109
O -4.2698 -1.9246 2.0560
C -1.1890 2.6615 -0.0426
H -3.2995 -0.8245 0.7898
H 1.9485 -1.1503 -2.4627
S 0.3563 -2.9019 -2.0067
H -1.5713 -1.2238 -1.3908
H 2.3076 2.2680 0.3155
C -0.8550 -1.1196 -0.5820
H 0.6151 3.7585 -0.1017
C 0.7288 1.1265 -3.2668
H 2.1624 0.5027 -1.1923
H 1.7987 -0.6858 1.4426
H -2.1796 1.2266 -1.3510
H -1.7714 -2.2662 1.8888
C 0.1071 -0.0003 -2.4452
H -4.9501 -1.4969 2.5803
H -0.6240 2.1621 2.8856
C -1.3272 1.3329 2.8852
H -2.3045 1.6692 2.5471
H 1.0571 1.6626 1.3609
N 2.1865 -0.5162 0.5292
O 3.7979 -1.0524 -0.9758
H -1.4222 0.9765 3.9117
H 3.6861 -3.1756 0.7659
C 1.3248 1.7909 0.3096
H -1.3108 2.9387 1.0024
H -0.9677 -3.2463 -0.0742
C 3.2928 -1.1947 0.1277
C 1.4871 0.3994 -0.3466
H -0.9154 -0.1248 -2.8024
C 0.3196 2.7433 -0.3771
H 0.0979 2.0138 -3.2711
H 1.7238 1.4093 -2.9260
C 0.9050 -1.3048 -2.7408
C 3.8536 -2.1655 1.1366
N -3.3444 -0.8434 1.8038
C -0.2514 -2.4627 -0.3213
H -2.0900 -1.3707 3.3719
H 0.5561 -2.4538 0.4046
H -1.6861 3.4501 -0.6125
C -1.9456 1.3350 -0.2883
C -1.0220 0.2143 0.1231
H -2.8938 1.3577 0.2545
C -2.0428 -1.2840 2.2853
C 0.1125 -0.0011 -0.8934
H 0.4612 2.6877 -1.4525
H 0.8248 0.7934 -4.3011
P -0.6773 -0.0932 1.9253

## CC(=O)N[C@@H]1CCCC[C@@]2([P@](C)CNO)[C@H]3CSC[C@@H](C)[C@]132, C16H29N2O2PS

Rotational constants (GHz): 0.329, 0.191, 0.166

51
C16H29N2O2PS
H -2.7368 2.1115 0.9110
P 1.9351 -0.0565 0.1184
H 2.3561 1.7365 -1.4872
H 1.5602 -3.8083 -1.6926
C -2.5030 -0.0150 0.4598
H -2.8261 -2.1426 0.2499
H 0.3231 -5.0174 -1.2689
O -1.6731 -3.3666 -1.4914
C -0.2445 2.6009 -0.2932
C 0.5487 -4.1569 -1.8919
H 3.7837 -0.3261 1.6833
N 4.1690 1.1965 -0.6711
H -0.9715 2.6381 -2.2735
H -4.1785 -1.2764 0.9968
H 2.5898 2.3515 0.1589
C -1.0026 -0.3266 0.1572
H -0.3500 -1.4757 3.3986
H -0.8022 0.5078 -3.0966
H -0.8446 1.9670 1.7140
C -0.2792 -0.9032 1.3383
H 0.8569 2.2945 1.5491
H 4.5833 1.0956 0.2488
C 2.7500 1.4937 -0.5024
H -2.6672 1.0955 2.3582
C -0.8957 -0.7098 -1.3204
H 2.6133 0.8586 2.3098
H 0.9694 -1.6717 -1.5622
C -0.9614 -0.9369 2.6769
H -4.0922 1.0830 1.3470
C -0.4691 0.5777 -2.0593
C -0.0017 1.8463 1.0418
H 0.4855 -4.4674 -2.9337
C -0.9971 1.9076 -1.4616
O 4.7894 2.4042 -1.1589
H -1.8777 -1.0285 -1.6659
C 0.2235 0.3978 0.7026
H 2.2685 -0.8799 2.3762
H 0.7194 2.9224 -0.6853
S -2.5526 -1.8126 2.6197
H 5.2194 2.1046 -1.9628
C 2.7242 -0.0903 1.7816
C -3.0028 1.1417 1.3259
N -0.0246 -1.8160 -1.6428
H 0.3592 -1.7615 1.1419
C -3.0921 -1.3466 0.9448
H 0.6222 0.6085 -2.1018
C -0.4922 -3.0936 -1.6422
H -2.0525 1.7994 -1.2169
H -1.1083 0.0705 3.0612
H -2.9653 0.1493 -0.5148
H -0.7855 3.5251 -0.0741

## CC(=O)N[C@@H]1CCCC[C@]2([P@@](C)CNO)[C@@H]3CSC[C@@H](C)[C@@]312, C16H29N2O2PS

Rotational constants (GHz): 0.302, 0.236, 0.205

51
C16H29N2O2PS
C 3.2358 -1.1186 0.3372
H -2.5978 0.8448 2.1044
H -1.3752 2.8217 2.8353
C -0.8997 2.4653 -1.2846
H -0.1301 -2.1778 -3.1940
O 1.4151 -2.0237 1.4644
H -1.2331 2.9803 -0.3919
H 4.7411 1.2048 -1.1832
C -1.7789 1.2195 1.4873
C -1.5655 0.0103 -2.5922
H 1.0180 -0.8532 -3.0037
C -1.2013 -0.0251 0.7852
H -2.2408 1.8836 0.7622
N -2.3459 -0.8979 0.5570
S -2.3602 1.5268 -1.9385
H 3.3934 -0.6479 1.3149
H -0.6098 1.3074 3.2680
C 1.3306 1.2562 1.3119
H -2.4116 -0.5738 -2.9575
C -0.6793 -0.8433 -1.6235
H 1.0446 2.9277 2.6040
C 1.0939 0.7475 -0.1051
H 1.0148 -2.1801 -1.8424
H -0.5904 3.2060 -2.0198
C 0.3804 -1.5476 -2.4617
H 4.2094 -1.4480 -0.0366
H -3.1909 -0.4799 0.2057
H 2.9554 -3.0364 0.8664
H 0.5317 1.1740 -2.0944
C -3.5717 -2.9850 0.4765
H -3.6923 -3.7318 1.2561
H -3.4848 -3.5072 -0.4755
H -1.2954 -1.6388 -1.2262
C 0.1421 1.3972 -1.1027
C 0.4787 2.4159 1.8227
O -1.2569 -2.8212 1.0322
H 1.2675 0.4132 2.0037
C -0.2658 0.0949 -0.4714
N 2.3903 -2.3039 0.4498
H 2.3664 1.5886 1.3527
H 0.3284 3.1487 1.0283
H 4.1192 1.5622 0.4328
H -0.6018 -0.5623 1.5224
H -0.9779 0.2935 -3.4660
H 0.5785 -2.3784 1.1216
P 2.6177 0.0909 -0.9254
C -2.2910 -2.2319 0.7265
H 3.4386 2.3733 -0.9915
H -4.4449 -2.3371 0.4485
C -0.8392 1.9638 2.4234
C 3.8406 1.4331 -0.6133